## Calculated bond strengths (isolated molecules, 298.15 K, machine-learned potential, ±1.9 kJ/mol)

### CSC(=O)CCl

bond: radicals formed; bond dissociation enthalpy (kJ/mol)
C-S: C[S] + O=[C]CCl; 307
C-Cl: [CH2]C(=O)SC + chlorine atom, [Cl]; 313
C-S: methyl radical, [CH3] + O=C([S])CCl; 316
C-C: CS[C]=O + [CH2]Cl; 321
C-H: CSC(=O)[CH]Cl + hydrogen atom, [H]; 375
C-H: [CH2]SC(=O)CCl + hydrogen atom, [H]; 401

### c1nncc2c1CCN2

C-H: [CH]1CNc2cnncc21 + hydrogen atom, [H]; 357
N-H: c1nncc2c1CC[N]2 + hydrogen atom, [H]; 369
C-H: [CH]1Cc2cnncc2N1 + hydrogen atom, [H]; 380
C-H: [c]1nncc2c1NCC2 + hydrogen atom, [H]; 453
C-H: [c]1nncc2c1CCN2 + hydrogen atom, [H]; 455